**Computed electron affinities of radicals (isolated molecules, 298.15 K, machine-learned potential, ±2 kJ/mol)**

radical	anion	electron affinity (kJ/mol)
C[CH]C(=O)OCC(F)(F)F	C[CH-]C(=O)OCC(F)(F)F	187.4